Calculated reaction enthalpies from bond strengths (isolated molecules, 298.15 K, bond dissociation enthalpies in kcal/mol, machine-learned potential, ±0.6 kcal/mol):

C#CCOC(=O)C(O)c1ccccc1 + ClCl → C#CCOC(=O)C(O)c1cccc(Cl)c1 + Cl
Broken: C-H in C#CCOC(=O)C(O)c1ccccc1 112.6, Cl-Cl in ClCl 57.8
Formed: C-Cl in C#CCOC(=O)C(O)c1cccc(Cl)c1 96.8, H-Cl in Cl 103.0
ΔH = 170.4 - 199.8 = -29.4 kcal/mol

O=C(O)CCC(=O)Cc1ccccc1 + Br → O=C(CCBr)Cc1ccccc1 + O=CO
Broken: C-C in O=C(O)CCC(=O)Cc1ccccc1 94.4, Br-H in Br 87.2
Formed: C-Br in O=C(CCBr)Cc1ccccc1 70.7, C-H in O=CO 98.4
ΔH = 181.6 - 169.1 = 12.5 kcal/mol